Computed acidities (gas phase, 298.15 K, ±0.018 eV):

OCCSCBr:

ion formed: atom, deprotonation enthalpy (eV)
- [O-]CCSCBr: O, 15.667

Sc1ncc(Br)s1:

- [S-]c1ncc(Br)s1: S, 14.049

CC(N)P(C)C:

- CC([NH-])P(C)C: N, 16.677